Conformers of C=CO[C@H](O)/C=C/CF, computed (gas phase, atoms numbered as in the SMILES, hydrogens last, machine-learned potential, ±0.004 eV)

| conformer | shape | energy above the lowest (eV) |
| --- | --- | --- |
| 1 | C1-C2-O3-C4 9°; C2-O3-C4-O5 -72°; O3-C4-O5-H14 -62°; O3-C4-C6-C7 140°; C6-C7-C8-F9 -1° | 0.000 |
| 2 | C1-C2-O3-C4 -180°; C2-O3-C4-O5 -66°; O3-C4-O5-H14 -70°; O3-C4-C6-C7 -2°; C6-C7-C8-F9 -2° | 0.002 |
| 3 | C1-C2-O3-C4 178°; C2-O3-C4-O5 -66°; O3-C4-O5-H14 -61°; O3-C4-C6-C7 141°; C6-C7-C8-F9 1° | 0.016 |
| 4 | C1-C2-O3-C4 9°; C2-O3-C4-O5 -72°; O3-C4-O5-H14 -62°; O3-C4-C6-C7 -131°; C6-C7-C8-F9 -124° | 0.046 |
| 5 | C1-C2-O3-C4 -178°; C2-O3-C4-O5 -65°; O3-C4-O5-H14 -65°; O3-C4-C6-C7 -124°; C6-C7-C8-F9 1° | 0.049 |